Deprotonation enthalpies, calculated (isolated molecules, 298.15 K, ±2 kJ/mol):

**C=CCSCS**

| ion formed | atom | deprotonation enthalpy (kJ/mol) |
| --- | --- | --- |
| C=CCSC[S-] | S | 1444.6 |

**CC(=O)CCSCCN**

| ion formed | atom | deprotonation enthalpy (kJ/mol) |
| --- | --- | --- |
| CC(=O)[CH-]CSCCN | C | 1479.6 |
| [CH2-]C(=O)CCSCCN | C | 1502.7 |
| CC(=O)CCSCC[NH-] | N | 1595.2 |

**CC(=O)CCSCS**

| ion formed | atom | deprotonation enthalpy (kJ/mol) |
| --- | --- | --- |
| CC(=O)CCSC[S-] | S | 1431.7 |
| CC(=O)[CH-]CSCS | C | 1482.4 |
| [CH2-]C(=O)CCSCS | C | 1500.3 |

**CC(=O)CSCC(=O)O**

| ion formed | atom | deprotonation enthalpy (kJ/mol) |
| --- | --- | --- |
| CC(=O)[CH-]SCC(=O)O | C | 1390.4 |
| CC(=O)CSCC(=O)[O-] | O | 1391.6 |
| CC(=O)CS[CH-]C(=O)O | C | 1460.2 |

**CC(=O)CSCC(C)(C)C**

| ion formed | atom | deprotonation enthalpy (kJ/mol) |
| --- | --- | --- |
| CC(=O)[CH-]SCC(C)(C)C | C | 1487.1 |
| [CH2-]C(=O)CSCC(C)(C)C | C | 1508.6 |